Acidities (computed, gas phase, 298.15 K, from a machine-learned potential, ±0.02 eV):

CC1=CCCC1C#N

| ion formed | atom | deprotonation enthalpy (eV) |
| --- | --- | --- |
| CC1=CCC[C-]1C#N | C | 15.726 |

CCC1CCC=C1C(N)=O

| ion formed | atom | deprotonation enthalpy (eV) |
| --- | --- | --- |
| CCC1CCC=C1C([NH-])=O | N | 15.498 |

CCC1CCC=C1CC(=O)O

| ion formed | atom | deprotonation enthalpy (eV) |
| --- | --- | --- |
| CCC1CCC=C1CC(=O)[O-] | O | 14.826 |
| CCC1CCC=C1[CH-]C(=O)O | C | 15.407 |

CCC1CCC=C1CC(C)=O

| ion formed | atom | deprotonation enthalpy (eV) |
| --- | --- | --- |
| CCC1CCC=C1[CH-]C(C)=O | C | 15.378 |
| [CH2-]C(=O)CC1=CCCC1CC | C | 15.772 |